## Bonds broken and formed (calculated, isolated molecules, 298.15 K, bond dissociation enthalpies in kcal/mol, from a machine-learned potential, ±0.4 kcal/mol)

CBC(=O)OC + hydrogen bromide (Br) → COC(=O)BCBr + hydrogen ([H][H]); broken C-H in CBC(=O)OC 95.0, Br-H in hydrogen bromide (Br) 87.2; formed C-Br in COC(=O)BCBr 58.5, H-H in hydrogen ([H][H]) 104.1; ΔH 182.2 - 162.6 = 19.6 kcal/mol

S=CCCl + ammonia (N) → NCl + CC=S; broken Cl-C in S=CCCl 62.6, N-H in ammonia (N) 107.2; formed Cl-N in NCl 61.3, C-H in CC=S 82.4; ΔH 169.8 - 143.7 = 26.1 kcal/mol